# Calculated tautomers (isolated molecules, 298.15 K, ±0.17 to 0.7 kcal/mol)

{"tautomer_a": "NC(C(=O)NCC(=O)O)[N+](=O)[O-]", "tautomer_b": "NC(C(O)=NC=C(O)O)=[N+]([O-])O", "delta_h_a_to_b_kcal_per_mol": 31.7, "delta_g_a_to_b_kcal_per_mol": 32.5, "b_at_equilibrium": "<1"}
{"tautomer_a": "NC(C(=O)NCC(=O)O)[N+](=O)[O-]", "tautomer_b": "NC(C(=O)NC=C(O)O)[N+](=O)[O-]", "delta_h_a_to_b_kcal_per_mol": 19.5, "delta_g_a_to_b_kcal_per_mol": 20.6, "b_at_equilibrium": "<1"}
{"tautomer_a": "NC(C(=O)NCC(=O)O)[N+](=O)[O-]", "tautomer_b": "NC(=C(O)NCC(=O)O)[N+](=O)[O-]", "delta_h_a_to_b_kcal_per_mol": 7.2, "delta_g_a_to_b_kcal_per_mol": 8.0, "b_at_equilibrium": "<1"}
{"tautomer_a": "NC(C(=O)NCC(=O)O)[N+](=O)[O-]", "tautomer_b": "NC(=C(O)NC=C(O)O)[N+](=O)[O-]", "delta_h_a_to_b_kcal_per_mol": 31.3, "delta_g_a_to_b_kcal_per_mol": 31.4, "b_at_equilibrium": "<1"}
{"tautomer_a": "O=[N+]([O-])c1ccc(C=CO)cc1", "tautomer_b": "O=CCc1ccc([N+](=O)[O-])cc1", "delta_h_a_to_b_kcal_per_mol": -4.5, "delta_g_a_to_b_kcal_per_mol": -5.1, "b_at_equilibrium": ">99"}
{"tautomer_a": "CS(=O)(=O)CCCCCC(N)=O", "tautomer_b": "CS(=O)(=O)CCCCC=C(N)O", "delta_h_a_to_b_kcal_per_mol": 23.5, "delta_g_a_to_b_kcal_per_mol": 23.5, "b_at_equilibrium": "<1"}
{"tautomer_a": "CS(=O)(=O)CCCCCC(N)=O", "tautomer_b": "CS(=O)(=O)CCCCCC(=N)O", "delta_h_a_to_b_kcal_per_mol": 13.5, "delta_g_a_to_b_kcal_per_mol": 13.9, "b_at_equilibrium": "<1"}
{"tautomer_a": "mercaptoacetylene, C#CS", "tautomer_b": "C=C=S", "delta_h_a_to_b_kcal_per_mol": -14.5, "delta_g_a_to_b_kcal_per_mol": -13.7, "b_at_equilibrium": ">99"}
{"tautomer_a": "O=C(O)CC1C=COC=C1", "tautomer_b": "OC(O)=CC1C=COC=C1", "delta_h_a_to_b_kcal_per_mol": 24.9, "delta_g_a_to_b_kcal_per_mol": 25.0, "b_at_equilibrium": "<1"}
{"tautomer_a": "CN(C)C1CC(=O)N(C2CC2)C1", "tautomer_b": "CN(C)C1C=C(O)N(C2CC2)C1", "delta_h_a_to_b_kcal_per_mol": 26.1, "delta_g_a_to_b_kcal_per_mol": 26.3, "b_at_equilibrium": "<1"}
{"tautomer_a": "O=CCNc1cccc(S)c1", "tautomer_b": "OC=CNC1=CC(=S)CC=C1", "delta_h_a_to_b_kcal_per_mol": 25.3, "delta_g_a_to_b_kcal_per_mol": 26.0, "b_at_equilibrium": "<1"}
{"tautomer_a": "O=CCNc1cccc(S)c1", "tautomer_b": "O=CC=NC1=CCC=C(S)C1", "delta_h_a_to_b_kcal_per_mol": 27.3, "delta_g_a_to_b_kcal_per_mol": 27.1, "b_at_equilibrium": "<1"}
{"tautomer_a": "O=CCNc1cccc(S)c1", "tautomer_b": "O=CCN=C1C=CCC(S)=C1", "delta_h_a_to_b_kcal_per_mol": 22.6, "delta_g_a_to_b_kcal_per_mol": 22.2, "b_at_equilibrium": "<1"}
{"tautomer_a": "O=CCNc1cccc(S)c1", "tautomer_b": "OC=CN=C1C=C(S)C=CC1", "delta_h_a_to_b_kcal_per_mol": 22.7, "delta_g_a_to_b_kcal_per_mol": 23.3, "b_at_equilibrium": "<1"}
{"tautomer_a": "CC(=O)NC(C(=O)O)c1ccccc1", "tautomer_b": "C=C(O)NC(=C(O)O)c1ccccc1", "delta_h_a_to_b_kcal_per_mol": 42.5, "delta_g_a_to_b_kcal_per_mol": 43.8, "b_at_equilibrium": "<1"}
{"tautomer_a": "CC(=O)NC(C(=O)O)c1ccccc1", "tautomer_b": "C=C(O)NC(C(=O)O)c1ccccc1", "delta_h_a_to_b_kcal_per_mol": 25.6, "delta_g_a_to_b_kcal_per_mol": 26.5, "b_at_equilibrium": "<1"}
{"tautomer_a": "CC(=O)NC(C(=O)O)c1ccccc1", "tautomer_b": "CC(O)=NC(=C(O)O)c1ccccc1", "delta_h_a_to_b_kcal_per_mol": 29.3, "delta_g_a_to_b_kcal_per_mol": 30.3, "b_at_equilibrium": "<1"}
{"tautomer_a": "CC(=O)NC(C(=O)O)c1ccccc1", "tautomer_b": "CC(=O)NC(=C(O)O)c1ccccc1", "delta_h_a_to_b_kcal_per_mol": 15.9, "delta_g_a_to_b_kcal_per_mol": 17.2, "b_at_equilibrium": "<1"}
{"tautomer_a": "CS(=O)C#CCC(N)=O", "tautomer_b": "CS(=O)C#CC=C(N)O", "delta_h_a_to_b_kcal_per_mol": 14.1, "delta_g_a_to_b_kcal_per_mol": 14.2, "b_at_equilibrium": "<1"}
{"tautomer_a": "CS(=O)C#CCC(N)=O", "tautomer_b": "CS(=O)C#CCC(=N)O", "delta_h_a_to_b_kcal_per_mol": 12.9, "delta_g_a_to_b_kcal_per_mol": 13.1, "b_at_equilibrium": "<1"}
{"tautomer_a": "COC(=O)CC(O)(O)c1ccc([N+](=O)[O-])cc1", "tautomer_b": "COC(O)=CC(O)(O)c1ccc([N+](=O)[O-])cc1", "delta_h_a_to_b_kcal_per_mol": 26.5, "delta_g_a_to_b_kcal_per_mol": 26.0, "b_at_equilibrium": "<1"}
{"tautomer_a": "Nc1ccc(C2CCCC2=O)cc1", "tautomer_b": "Nc1ccc(C2CCC=C2O)cc1", "delta_h_a_to_b_kcal_per_mol": 9.6, "delta_g_a_to_b_kcal_per_mol": 9.6, "b_at_equilibrium": "<1"}
{"tautomer_a": "Nc1ccc(C2CCCC2=O)cc1", "tautomer_b": "Nc1ccc(C2=C(O)CCC2)cc1", "delta_h_a_to_b_kcal_per_mol": 6.1, "delta_g_a_to_b_kcal_per_mol": 6.1, "b_at_equilibrium": "<1"}